## Binding of pairs of molecules (calculated, isolated molecules, best geometry found, against the relaxed molecules far apart, machine-learned potential, ±0.4 kJ/mol)

pair,energy gained on contact (kJ/mol),closest contact
N with FF,7.7,N···F 2.62 Å
CC[C@@H]([SiH3])Cl with O,16.0,H···H 2.43 Å
ClC[C@@H]1CCN1 with CCO,18.8,H···O 2.16 Å
N=CCCF with CNC,21.4,N···H 2.23 Å
CSC with NC=O,32.4,S···H 2.42 Å
CC/C=C/C=O with O=c1cc[nH]c(=O)[nH]1,51.0,O···H 1.85 Å